**Enthalpies of homolysis of CSc1cccc(NC(=O)CC(C)=O)c1 (calculated, gas phase, 298.15 K, ±3 kJ/mol)**

| bond | radicals formed | enthalpy of homolysis (kJ/mol) |
| --- | --- | --- |
| C-S | methyl radical ([CH3]) + CC(=O)CC(=O)Nc1cccc([S])c1 | 284 |
| C-S | C[S] + CC(=O)CC(=O)Nc1c[c]ccc1 | 364 |
| C-N | CSc1c[c]ccc1 + CC(=O)CC([NH])=O | 474 |
| C-N | CSc1cccc([NH])c1 + CC(=O)C[C]=O | 363 |
| C-C | CSc1cccc(N[C]=O)c1 + [CH2]C(C)=O | 348 |
| C-C | [CH2]C(=O)Nc1cccc(SC)c1 + acetyl radical (C[C]=O) | 338 |
| C-C | CSc1cccc(NC(=O)C[C]=O)c1 + methyl radical ([CH3]) | 362 |
| C-H | [CH2]Sc1cccc(NC(=O)CC(C)=O)c1 + hydrogen atom ([H]) | 394 |
| C-H | CSc1[c]ccc(NC(=O)CC(C)=O)c1 + hydrogen atom ([H]) | 477 |
| C-H | CSc1c[c]cc(NC(=O)CC(C)=O)c1 + hydrogen atom ([H]) | 471 |
| C-H | CSc1cc[c]c(NC(=O)CC(C)=O)c1 + hydrogen atom ([H]) | 478 |
| N-H | CSc1cccc([N]C(=O)CC(C)=O)c1 + hydrogen atom ([H]) | 416 |
| C-H | CSc1cccc(NC(=O)[CH]C(C)=O)c1 + hydrogen atom ([H]) | 378 |
| C-H | [CH2]C(=O)CC(=O)Nc1cccc(SC)c1 + hydrogen atom ([H]) | 402 |
| C-H | CSc1[c]c(NC(=O)CC(C)=O)ccc1 + hydrogen atom ([H]) | 469 |